Enthalpies of homolysis (calculated, gas phase, 298.15 K, ±0.02 eV)

C=Cc1cc(C=O)[nH]n1

bond: radicals formed; enthalpy of homolysis (eV)
- C-C: vinyl radical ([CH]=C) + O=Cc1c[c]n[nH]1; 5.325
- C-C: C=Cc1c[c][nH]n1 + formyl radical ([CH]=O); 4.607
- C-H: [CH]=Cc1cc(C=O)[nH]n1 + hydrogen atom ([H]); 4.833
- C-H: C=[C]c1cc(C=O)[nH]n1 + hydrogen atom ([H]); 4.676
- C-H: C=Cc1[c]c(C=O)[nH]n1 + hydrogen atom ([H]); 5.229
- C-H: C=Cc1cc([C]=O)[nH]n1 + hydrogen atom ([H]); 4.000
- N-H: C=CC1=N[N]C(C=O)=C1 + hydrogen atom ([H]); 4.463

C=Cc1c[nH]c2cc(F)ccc12

- C-C: vinyl radical ([CH]=C) + Fc1ccc2[c]c[nH]c2c1; 5.359
- C-F: C=Cc1c[nH]c2c[c]ccc12 + fluorine atom ([F]); 5.484
- C-H: [CH]=Cc1c[nH]c2cc(F)ccc12 + hydrogen atom ([H]); 4.783
- C-H: C=[C]c1c[nH]c2cc(F)ccc12 + hydrogen atom ([H]); 4.472
- C-H: C=Cc1[c][nH]c2cc(F)ccc12 + hydrogen atom ([H]); 5.186
- N-H: C=CC1=C[N]c2cc(F)ccc21 + hydrogen atom ([H]); 3.715
- C-H: C=Cc1c[nH]c2[c]c(F)ccc12 + hydrogen atom ([H]); 5.038
- C-H: C=Cc1c[nH]c2cc(F)[c]cc12 + hydrogen atom ([H]); 5.004
- C-H: C=Cc1c[nH]c2cc(F)c[c]c12 + hydrogen atom ([H]); 4.857